Geometry (calculated, gas phase, Å, at the energy minimum)

C=C/C=C(\C)OC, C6H10O:

Rotational constants (GHz): 4.409, 1.618, 1.202

17
C=C/C=C(\C)OC C6H10O
C 0.4372 -2.8641 0.5149
C 0.4926 -1.7349 -0.2044
C -0.0056 -0.4584 0.2722
C 0.0232 0.6931 -0.4257
C 0.5549 0.8890 -1.8054
O -0.4492 1.8799 0.0425
C -1.0017 1.8932 1.3436
H 0.8212 -3.7947 0.1259
H 0.0065 -2.8766 1.5075
H 0.9329 -1.7768 -1.1918
H -0.4281 -0.4639 1.2672
H -0.2465 1.2298 -2.4603
H 1.3211 1.6631 -1.7942
H 0.9794 -0.0202 -2.2149
H -1.3119 2.9163 1.5266
H -1.8653 1.2297 1.4095
H -0.2605 1.5954 2.0869

N#CCC/N=C\c1ccco1, C8H8N2O:

Rotational constants (GHz): 2.830, 0.490, 0.420

19
N#CCC/N=C\c1ccco1 C8H8N2O
N 2.2927 2.6675 -2.9444
C 1.8949 2.6534 -1.8592
C 1.3743 2.5900 -0.4947
C 0.6648 1.2647 -0.2345
N 0.1727 1.2670 1.1267
C -0.4537 0.2408 1.5567
C -0.7751 -0.9977 0.8711
C -0.5805 -1.5416 -0.3713
C -1.1803 -2.8333 -0.3469
C -1.6946 -2.9853 0.8995
O -1.4617 -1.8887 1.6526
H 0.6821 3.4152 -0.3364
H 2.1965 2.7121 0.2082
H 1.3625 0.4372 -0.3951
H -0.1575 1.1432 -0.9459
H -0.8083 0.2742 2.5832
H -0.0756 -1.0885 -1.2028
H -1.2212 -3.5490 -1.1478
H -2.2318 -3.7813 1.3809

C=CCCC(O)(O)[SiH3], C5H12O2Si:

Rotational constants (GHz): 3.333, 0.940, 0.904

20
C=CCCC(O)(O)[SiH3] C5H12O2Si
C -1.8758 0.8431 -2.1092
C -0.6517 1.1721 -1.6927
C 0.4836 0.2049 -1.5470
C 1.0742 0.1446 -0.1337
C 0.1578 -0.4819 0.9129
O -1.0070 0.2779 1.1537
O -0.1855 -1.7697 0.4076
Si 1.0093 -0.6445 2.6099
H -2.6569 1.5834 -2.2057
H -2.1194 -0.1795 -2.3682
H -0.4428 2.2063 -1.4362
H 1.2845 0.5091 -2.2250
H 0.1611 -0.7907 -1.8489
H 1.9933 -0.4426 -0.1661
H 1.3394 1.1480 0.2066
H -1.4178 0.4788 0.3031
H -0.8191 -2.1535 1.0200
H 1.2790 0.6852 3.1877
H 0.1137 -1.4163 3.4944
H 2.2801 -1.3747 2.4368

N#Cc1ccc(CC(=O)OC(=O)CC=O)cc1, C12H9NO4:

Rotational constants (GHz): 1.364, 0.209, 0.193

26
N#Cc1ccc(CC(=O)OC(=O)CC=O)cc1 C12H9NO4
N 3.6787 1.5479 4.6355
C 2.9977 1.0405 3.8482
C 2.1526 0.4117 2.8742
C 0.9330 0.9989 2.5284
C 0.1179 0.3845 1.5919
C 0.5050 -0.8145 0.9922
C -0.3888 -1.4561 -0.0265
C -0.3651 -0.7401 -1.3499
O 0.3658 0.1471 -1.6764
O -1.2993 -1.3011 -2.1865
C -1.8554 -0.6064 -3.2377
O -2.3741 -1.2301 -4.1114
C -1.8555 0.9012 -3.1917
C -2.3309 1.5384 -1.9101
O -2.4697 0.9698 -0.8554
C 1.7227 -1.3898 1.3417
C 2.5488 -0.7854 2.2796
H 0.6345 1.9259 2.9951
H -0.8261 0.8370 1.3172
H -1.4276 -1.4647 0.3035
H -0.1078 -2.4937 -0.2124
H -0.8462 1.2757 -3.3720
H -2.4876 1.2401 -4.0109
H -2.5449 2.6154 -2.0006
H 2.0297 -2.3190 0.8806
H 3.4925 -1.2334 2.5534

CS(=O)(=O)c1cocc1/C=N/O, C6H7NO4S:

Rotational constants (GHz): 1.165, 0.636, 0.454

19
CS(=O)(=O)c1cocc1/C=N/O C6H7NO4S
C -0.0106 -1.2001 2.2006
S 0.0667 0.5385 1.9078
O -0.7602 1.1924 2.8757
O 1.4475 0.8905 1.7617
C -0.7026 0.7245 0.3589
C -1.9551 1.2163 0.1863
O -2.2645 1.2440 -1.1259
C -1.1904 0.7573 -1.8044
C -0.1898 0.4142 -0.9507
C 1.1208 -0.1303 -1.2775
N 1.2904 -0.6920 -2.4130
O 2.6129 -1.1108 -2.5542
H 0.4856 -1.3638 3.1549
H 0.5193 -1.7180 1.4051
H -1.0513 -1.5059 2.2502
H -2.6907 1.5776 0.8803
H -1.2721 0.7273 -2.8743
H 1.9307 -0.0409 -0.5597
H 2.6133 -1.5208 -3.4220

C[Si](C)(C)/C=C/[C@@H](O)S(C)(=O)=O, C7H16O3SSi:

Rotational constants (GHz): 1.447, 0.317, 0.304

28
C[Si](C)(C)/C=C/[C@@H](O)S(C)(=O)=O C7H16O3SSi
C 0.4406 2.1486 1.9106
Si 1.5351 0.7119 1.4465
C 1.6250 -0.5139 2.8516
C 3.2543 1.3103 1.0287
C 0.8206 -0.1487 -0.0483
C -0.3141 0.2263 -0.6468
C -0.8993 -0.4760 -1.8382
O -0.2213 -1.6177 -2.2648
S -2.6017 -0.9504 -1.4255
C -3.2634 -1.4656 -2.9785
O -3.3108 0.2159 -0.9852
O -2.4995 -2.1064 -0.5775
H 0.3609 2.8734 1.0994
H 0.8511 2.6676 2.7784
H -0.5661 1.8170 2.1683
H 2.0545 -0.0524 3.7421
H 2.2467 -1.3710 2.5892
H 0.6332 -0.8864 3.1096
H 3.7160 1.7941 1.8909
H 3.2349 2.0300 0.2097
H 3.8971 0.4809 0.7302
H 1.3457 -1.0011 -0.4756
H -0.8938 1.0708 -0.2909
H -0.9762 0.2019 -2.6906
H -0.2621 -2.2558 -1.5419
H -3.3452 -0.6013 -3.6310
H -2.6147 -2.2279 -3.3992
H -4.2473 -1.8739 -2.7609